Calculated conformers of N[C@@H](C(=O)NCC(=O)O)C(F)F (isolated molecules, atoms numbered as in the SMILES, hydrogens last, ±0.4 kJ/mol)

| conformer | shape | relative energy (kJ/mol) |
| --- | --- | --- |
| 1 | H13-N1-C2-C3 161°; N1-C2-C3-O4 168°; C2-C3-N5-C6 -178°; C3-N5-C6-C7 -179°; N5-C6-C7-O8 -1° | 0.00 |
| 2 | H13-N1-C2-C3 164°; N1-C2-C3-O4 163°; C2-C3-N5-C6 171°; C3-N5-C6-C7 -97°; N5-C6-C7-O8 -3°; hydrogen bond N5-H···N1 2.14 Å | 2.23 |
| 3 | H13-N1-C2-C3 159°; N1-C2-C3-O4 170°; C2-C3-N5-C6 -171°; C3-N5-C6-C7 81°; N5-C6-C7-O8 -178° | 7.19 |
| 4 | H13-N1-C2-C3 92°; N1-C2-C3-O4 -168°; C2-C3-N5-C6 -173°; C3-N5-C6-C7 93°; N5-C6-C7-O8 1°; hydrogen bond N5-H···N1 2.15 Å | 9.36 |
| 5 | H13-N1-C2-C3 77°; N1-C2-C3-O4 4°; C2-C3-N5-C6 -176°; C3-N5-C6-C7 173°; N5-C6-C7-O8 -3° | 12.27 |